## Bond lengths and angles (computed, gas phase, atoms numbered as in the SMILES, hydrogens last)

### OCC[C@@H]1C[C@H]1/C=C/c1cccs1

bond: length (Å)
O1-C2: 1.418
C2-C3: 1.520
C3-C4: 1.505
C4-C5: 1.495
C5-C6: 1.510
C6-C7: 1.468
C7=C8: 1.341
C8-C9: 1.456
C9:C10: 1.374
C10:C11: 1.418
C11:C12: 1.367
C12:S13: 1.709
C6-C4: 1.518
S13:C9: 1.723

angle: value (degrees)
O1-C2-C3: 112.9
C2-C3-C4: 112.0
C3-C4-C5: 121.1
C3-C4-C6: 118.8
C5-C4-C6: 60.1
C4-C5-C6: 60.7
C5-C6-C7: 120.5
C5-C6-C4: 59.2
C7-C6-C4: 119.4
C6-C7-C8: 123.7
C7-C8-C9: 124.7
C8-C9-C10: 130.0
C8-C9-S13: 119.7
C10-C9-S13: 110.4

### OCC[C@@H]1C[C@H]1/C=C\c1cccs1

bond: length (Å)
O1-C2: 1.423
C2-C3: 1.513
C3-C4: 1.504
C4-C5: 1.493
C5-C6: 1.514
C6-C7: 1.469
C7=C8: 1.344
C8-C9: 1.453
C9:C10: 1.376
C10:C11: 1.418
C11:C12: 1.365
C12:S13: 1.713
C6-C4: 1.516
S13:C9: 1.730

angle: value (degrees)
O1-C2-C3: 107.6
C2-C3-C4: 112.2
C3-C4-C5: 120.5
C3-C4-C6: 118.5
C5-C4-C6: 60.4
C4-C5-C6: 60.5
C5-C6-C7: 118.7
C5-C6-C4: 59.0
C7-C6-C4: 118.9
C6-C7-C8: 128.4
C7-C8-C9: 130.3
C8-C9-C10: 124.3
C8-C9-S13: 126.0
C10-C9-S13: 109.8

### C#Cc1cccc(C=C)c1

bond: length (Å)
C1#C2: 1.207
C2-C3: 1.431
C3:C4: 1.396
C4:C5: 1.390
C5:C6: 1.387
C6:C7: 1.399
C7-C8: 1.469
C8=C9: 1.336
C7:C10: 1.394
C10:C3: 1.398

angle: value (degrees)
C1-C2-C3: 179.8
C2-C3-C4: 120.5
C2-C3-C10: 120.1
C4-C3-C10: 119.4
C3-C4-C5: 119.6
C4-C5-C6: 120.6
C5-C6-C7: 120.6
C6-C7-C8: 123.0
C6-C7-C10: 118.5
C8-C7-C10: 118.6
C7-C8-C9: 126.5
C7-C10-C3: 121.3

### NCC(=O)CC(=O)c1ccc(N)cc1

bond: length (Å)
N1-C2: 1.456
C2-C3: 1.518
C3=O4: 1.210
C3-C5: 1.519
C5-C6: 1.523
C6=O7: 1.221
C6-C8: 1.476
C8:C9: 1.398
C9:C10: 1.385
C10:C11: 1.398
C11-N12: 1.384
C11:C13: 1.402
C13:C14: 1.380
C14:C8: 1.400

angle: value (degrees)
N1-C2-C3: 112.9
C2-C3-O4: 121.0
C2-C3-C5: 117.3
O4-C3-C5: 121.6
C3-C5-C6: 109.3
C5-C6-O7: 119.8
C5-C6-C8: 118.6
O7-C6-C8: 121.6
C6-C8-C9: 122.5
C6-C8-C14: 118.7
C9-C8-C14: 118.8
C8-C9-C10: 120.6
C9-C10-C11: 120.5
C10-C11-N12: 120.6

### COC(=O)c1ccc(C=O)cc1

bond: length (Å)
C1-O2: 1.432
O2-C3: 1.340
C3=O4: 1.206
C3-C5: 1.489
C5:C6: 1.398
C6:C7: 1.385
C7:C8: 1.395
C8-C9: 1.480
C9=O10: 1.209
C8:C11: 1.393
C11:C12: 1.388
C12:C5: 1.393

angle: value (degrees)
C1-O2-C3: 114.3
O2-C3-O4: 123.5
O2-C3-C5: 112.4
O4-C3-C5: 124.1
C3-C5-C6: 121.9
C3-C5-C12: 117.6
C6-C5-C12: 120.5
C5-C6-C7: 119.8
C6-C7-C8: 119.8
C7-C8-C9: 120.4
C7-C8-C11: 120.3
C9-C8-C11: 119.3
C8-C9-O10: 124.2
C8-C11-C12: 120.1

### OCC[C@@H]1CC[C@@H](/C=N/O)CN1

bond: length (Å)
O1-C2: 1.424
C2-C3: 1.513
C3-C4: 1.522
C4-C5: 1.523
C5-C6: 1.523
C6-C7: 1.532
C7-C8: 1.493
C8=N9: 1.272
N9-O10: 1.406
C7-C11: 1.520
C11-N12: 1.461
N12-C4: 1.462

angle: value (degrees)
O1-C2-C3: 108.3
C2-C3-C4: 114.5
C3-C4-C5: 110.4
C3-C4-N12: 110.4
C5-C4-N12: 108.5
C4-C5-C6: 111.4
C5-C6-C7: 110.3
C6-C7-C8: 110.3
C6-C7-C11: 109.4
C8-C7-C11: 113.5
C7-C8-N9: 121.1
C8-N9-O10: 110.4
C7-C11-N12: 109.1
C11-N12-C4: 112.0